**Calculated conformers (gas phase, atoms numbered as in the SMILES, hydrogens last, machine-learned potential, ±0.4 kJ/mol)**

CC(=O)OC/C=C\N[N+](=O)[O-]:

conformer: shape | ΔE (kJ/mol)
1: C1-C2-O4-C5 178°; C2-O4-C5-C6 -83°; O4-C5-C6-C7 104°; C6-C7-N8-N9 -179°; C7-N8-N9-O10 163°; hydrogen bond N8-H···O3 1.90 Å | 0.0
2: C1-C2-O4-C5 -179°; C2-O4-C5-C6 180°; O4-C5-C6-C7 -8°; C6-C7-N8-N9 163°; C7-N8-N9-O10 17° | 15.5
3: C1-C2-O4-C5 -177°; C2-O4-C5-C6 79°; O4-C5-C6-C7 47°; C6-C7-N8-N9 -170°; C7-N8-N9-O10 163° | 15.6
4: C1-C2-O4-C5 -179°; C2-O4-C5-C6 -179°; O4-C5-C6-C7 128°; C6-C7-N8-N9 -162°; C7-N8-N9-O10 -19° | 25.0

C1CC[C@H]2CCOC[C@@H]3CC[C@]23CC1:

1: differs in other angles | 0.0
2: differs in other angles | 4.2
3: differs in other angles | 5.5
4: differs in other angles | 14.7
5: differs in other angles | 23.6

C1CC[C@H]2CCOC[C@@H]3CC[C@@]23CC1:

1: differs in other angles | 0.0
2: differs in other angles | 8.0
3: differs in other angles | 11.2
4: differs in other angles | 28.9

O/N=C\Br:

1: H5-O1-N2-C3 -180° | 0.0
2: H5-O1-N2-C3 0° | 6.7

O=C(C1CCCCCC1)[C@H]1SC[C@H]2CCO[C@H]21:

1: O1-C2-C3-C4 -32°; O1-C2-C10-S11 -35° | 0.0
2: O1-C2-C3-C4 16°; O1-C2-C10-S11 -70° | 1.8
3: O1-C2-C3-C4 -42°; O1-C2-C10-S11 -8° | 2.6
4: O1-C2-C3-C4 -115°; O1-C2-C10-S11 -51° | 3.0
5: O1-C2-C3-C4 -105°; O1-C2-C10-S11 -64° | 7.3

CC(=O)N[C@H]1CC[C@H]([C@H](N)C(F)F)C[C@H]1Cc1nnns1:

1: C1-C2-N4-C5 177°; C2-N4-C5-C6 161°; C7-C8-C9-N10 177°; C8-C9-N10-H33 60°; C8-C9-C11-F12 -81°; N4 on C5 equatorial; C9 on C8 equatorial; C16 on C15 axial | 0.0
2: C1-C2-N4-C5 173°; C2-N4-C5-C6 -49°; C7-C8-C9-N10 -67°; C8-C9-N10-H33 -79°; C8-C9-C11-F12 -166°; N4 on C5 equatorial; C9 on C8 equatorial; C16 on C15 axial | 2.7
3: C1-C2-N4-C5 -180°; C2-N4-C5-C6 154°; C7-C8-C9-N10 175°; C8-C9-N10-H33 72°; C8-C9-C11-F12 172°; N4 on C5 equatorial; C9 on C8 equatorial; C16 on C15 axial | 4.5
4: C1-C2-N4-C5 -174°; C2-N4-C5-C6 -48°; C7-C8-C9-N10 171°; C8-C9-N10-H33 -62°; C8-C9-C11-F12 -75°; N4 on C5 equatorial; C9 on C8 equatorial; C16 on C15 axial | 5.7
5: C1-C2-N4-C5 -174°; C2-N4-C5-C6 161°; C7-C8-C9-N10 -67°; C8-C9-N10-H33 -44°; C8-C9-C11-F12 -164°; N4 on C5 equatorial; C9 on C8 equatorial; C16 on C15 axial | 8.6